One bond to hydrogen stretched or pressed: calculated positions (bohr) and forces (hartree/bohr, ±0.00018); atoms in the order of the SMILES, hydrogens last

molecule	bond	relaxed length (bohr)	length (bohr)	force on H, away from its neighbour (hartree/bohr)	energy above the relaxed shape (hartree)
CC(=N)OC[Si](C)(C)C	C8–H20	2.062	2.680	-0.0868	0.0363
C[C@@H](CO)CC#N	C3–H12	2.067	1.902	0.0705	0.0054
O=C(C[SiH3])O/N=C/Oc1ccccc1	C3–H15	2.057	1.891	0.0733	0.0055

CC(=N)OC[Si](C)(C)C

atom x y z Fx Fy Fz
C1 3.140 -4.811 -3.549 0.0003 0.0002 -0.0003
C2 1.556 -2.481 -3.830 -0.0001 -0.0001 -0.0001
N3 0.763 -1.446 -5.843 -0.0001 0.0002 0.0006
O4 1.013 -1.507 -1.542 0.0002 -0.0004 0.0002
C5 -0.502 0.754 -1.526 -0.0005 0.0002 -0.0001
Si6 -1.050 1.650 1.878 0.0007 0.0045 -0.0044
C7 -2.747 -0.987 3.485 0.0009 -0.0005 0.0013
C8 2.066 2.224 3.421 0.0343 0.0527 -0.0325
C9 -3.009 4.584 1.906 -0.0003 -0.0002 -0.0002
H10 2.166 -6.177 -2.361 -0.0002 -0.0001 0.0000
H11 3.533 -5.653 -5.379 -0.0001 0.0000 0.0001
H12 4.915 -4.335 -2.624 0.0000 0.0000 0.0001
H13 1.358 -2.449 -7.362 0.0001 -0.0002 -0.0004
H14 -2.266 0.397 -2.539 0.0001 -0.0001 0.0002
H15 0.476 2.234 -2.586 0.0000 0.0000 0.0004
H16 -1.638 -2.723 3.406 -0.0002 0.0000 0.0000
H17 -3.100 -0.547 5.469 0.0000 -0.0002 -0.0001
H18 -4.566 -1.356 2.588 0.0004 0.0004 -0.0002
H19 3.242 0.533 3.339 0.0036 0.0038 -0.0026
H20 3.392 4.210 2.204 -0.0426 -0.0644 0.0397
H21 1.833 2.744 5.403 0.0032 0.0044 -0.0019
H22 -3.388 5.191 3.840 -0.0001 0.0000 0.0000
H23 -4.825 4.281 0.977 0.0002 0.0000 0.0002
H24 -2.053 6.135 0.940 0.0001 -0.0004 0.0001

C[C@@H](CO)CC#N

atom x y z Fx Fy Fz
C1 0.145 1.095 -2.978 -0.0008 0.0001 -0.0002
C2 -0.308 -0.764 -0.833 -0.0001 -0.0017 -0.0007
C3 2.100 -1.174 0.664 -0.0191 -0.0569 -0.0290
O4 1.595 -3.000 2.566 -0.0010 -0.0015 0.0003
C5 -2.464 0.096 0.904 0.0002 0.0001 0.0001
C6 -1.912 2.529 2.099 -0.0003 -0.0005 -0.0002
N7 -1.406 4.450 3.008 0.0003 0.0005 0.0002
H8 0.689 2.943 -2.246 0.0001 0.0001 -0.0001
H9 1.644 0.431 -4.222 0.0001 -0.0001 0.0000
H10 -1.558 1.339 -4.110 0.0004 0.0001 0.0002
H11 -0.879 -2.589 -1.609 -0.0002 0.0002 -0.0001
H12 2.657 0.473 1.434 0.0206 0.0607 0.0294
H13 3.588 -1.833 -0.612 -0.0008 -0.0010 -0.0006
H14 3.041 -3.130 3.644 0.0006 0.0000 0.0007
H15 -4.211 0.285 -0.169 -0.0001 0.0000 -0.0001
H16 -2.765 -1.295 2.389 0.0000 -0.0001 0.0000

O=C(C[SiH3])O/N=C/Oc1ccccc1

atom x y z Fx Fy Fz
O1 -8.195 -0.458 1.760 0.0003 -0.0005 -0.0002
C2 -5.959 -0.487 1.411 0.0016 0.0018 0.0000
C3 -4.603 -2.247 -0.329 0.0411 0.0551 0.0093
Si4 -4.011 -0.821 -3.540 0.0010 0.0011 0.0003
O5 -4.563 1.299 2.681 -0.0007 -0.0004 0.0000
N6 -1.946 1.183 2.152 0.0005 0.0005 0.0004
C7 -0.856 2.937 3.383 0.0005 -0.0005 -0.0005
O8 1.648 3.296 3.252 -0.0005 0.0002 0.0002
C9 2.979 1.690 1.627 -0.0003 0.0002 -0.0005
C10 3.097 2.263 -0.924 0.0002 -0.0002 0.0000
C11 4.508 0.709 -2.503 -0.0004 0.0006 -0.0003
C12 5.774 -1.376 -1.523 0.0002 -0.0003 0.0002
C13 5.634 -1.910 1.047 -0.0002 0.0001 -0.0001
C14 4.224 -0.370 2.645 0.0004 -0.0004 0.0000
H15 -5.730 -3.748 -0.560 -0.0436 -0.0582 -0.0092
H16 -2.791 -2.827 0.445 0.0004 0.0011 -0.0001
H17 -2.531 1.529 -3.341 -0.0002 -0.0002 -0.0002
H18 -6.451 -0.270 -4.763 -0.0002 -0.0001 -0.0001
H19 -2.604 -2.683 -5.065 -0.0001 0.0000 0.0000
H20 -1.810 4.258 4.615 -0.0001 0.0002 0.0002
H21 2.091 3.887 -1.646 0.0001 0.0000 0.0000
H22 4.617 1.132 -4.499 0.0000 -0.0001 0.0004
H23 6.871 -2.576 -2.757 0.0000 0.0000 0.0000
H24 6.619 -3.526 1.813 0.0001 0.0000 0.0001
H25 4.085 -0.749 4.646 0.0000 0.0001 0.0000